Conformers (computed, gas phase, atoms numbered as in the SMILES, hydrogens last, ±0.4 kJ/mol)

FC(F)Sc1nccc2nn(C/C=C\c3ccno3)cc12

conformer,shape,ΔE (kJ/mol)
1,F1-C2-S4-C5 84°; C2-S4-C5-N6 1°; N10-N11-C12-C13 -76°; N11-C12-C13-C14 -96°; C13-C14-C15-C16 -178°,0.0
2,F1-C2-S4-C5 -82°; C2-S4-C5-N6 -2°; N10-N11-C12-C13 82°; N11-C12-C13-C14 100°; C13-C14-C15-C16 175°,0.1
3,F1-C2-S4-C5 159°; C2-S4-C5-N6 -5°; N10-N11-C12-C13 -77°; N11-C12-C13-C14 -99°; C13-C14-C15-C16 -173°,0.2
4,F1-C2-S4-C5 86°; C2-S4-C5-N6 1°; N10-N11-C12-C13 -68°; N11-C12-C13-C14 -147°; C13-C14-C15-C16 173°,1.4
5,F1-C2-S4-C5 160°; C2-S4-C5-N6 -1°; N10-N11-C12-C13 75°; N11-C12-C13-C14 148°; C13-C14-C15-C16 -171°,1.6

FC(F)Sc1nnsn1

conformer,shape,ΔE (kJ/mol)
1,F1-C2-S4-C5 166°; C2-S4-C5-N6 178°,0.0
2,F1-C2-S4-C5 75°; C2-S4-C5-N6 10°,0.7
3,F1-C2-S4-C5 -61°; C2-S4-C5-N6 -1°,11.5

FC(F)c1[nH]nnc1/C=N/c1cccnc1

conformer,shape,ΔE (kJ/mol)
1,F1-C2-C4-N5 -27°; N7-C8-C9-N10 -179°; C9-N10-C11-C12 -139°,0.0
2,F1-C2-C4-N5 -121°; N7-C8-C9-N10 -179°; C9-N10-C11-C12 -140°,21.7
3,F1-C2-C4-N5 125°; N7-C8-C9-N10 5°; C9-N10-C11-C12 -140°,24.6

FC(F)c1c(C#Cc2nnn[nH]2)ccc2[nH]ccc12

conformer,shape,ΔE (kJ/mol)
1,F1-C2-C4-C5 -117°,0.0
2,F1-C2-C4-C5 -60°,3.2

FC(F)c1c(Cl)cc(C(F)(F)F)c2nocc12

conformer,shape,ΔE (kJ/mol)
1,F1-C2-C4-C5 -100°; C7-C8-C9-F10 1°,0.0
2,F1-C2-C4-C5 -60°; C7-C8-C9-F10 -121°,15.6

FC(F)c1c(S)ccc2c(Cl)n[nH]c12

conformer,shape,ΔE (kJ/mol)
1,F1-C2-C4-C5 -164°; C4-C5-S6-H16 -47°,0.0
2,F1-C2-C4-C5 77°; C4-C5-S6-H16 150°,1.2
3,F1-C2-C4-C5 -58°; C4-C5-S6-H16 -3°,17.1